**Calculated bond lengths and angles of N/C=C/C=C\C=C\Br (isolated molecules, atoms numbered as in the SMILES, hydrogens last)**

{"bond": "N1-C2", "length_angstrom": 1.383}
{"bond": "C2=C3", "length_angstrom": 1.346}
{"bond": "C3-C4", "length_angstrom": 1.443}
{"bond": "C4=C5", "length_angstrom": 1.352}
{"bond": "C5-C6", "length_angstrom": 1.448}
{"bond": "C6=C7", "length_angstrom": 1.337}
{"bond": "C7-Br8", "length_angstrom": 1.881}

{"angle": "N1-C2-C3", "value_degrees": 125.9}
{"angle": "C2-C3-C4", "value_degrees": 121.3}
{"angle": "C3-C4-C5", "value_degrees": 127.2}
{"angle": "C4-C5-C6", "value_degrees": 125.3}
{"angle": "C5-C6-C7", "value_degrees": 122.0}
{"angle": "C6-C7-Br8", "value_degrees": 122.6}